# Enthalpies of isomers of C16H16F3N2OPS (computed, isolated molecules, 298.15 K, machine-learned potential, ±0.3 kcal/mol)

| isomer | enthalpy above the lowest of these (kcal/mol) |
| --- | --- |
| C#Cc1nccc2c([C@@H](CC)P(C)C)sc(/C=N\OC(F)(F)F)c12 | 0.2 |
| C#Cc1nccc2c([C@@H](CC)P(C)C)sc(/C=N/OC(F)(F)F)c12 | 0.0 |